**Isomers (computed, gas phase, 298.15 K, from a machine-learned potential, ±1.3 kJ/mol)**

**C13H20N6O5**

isomer	enthalpy above the lowest of these (kJ/mol)
CCO/C(=C(\OC)n1nc(CCO)nc1CO)c1n[nH]c(OC)n1	0.0
CCO/C(=C(/OC)n1nc(CCO)nc1CO)c1n[nH]c(OC)n1	19.5

**C10H14N4O2**

isomer	enthalpy above the lowest of these (kJ/mol)
CO[C@H]1CC[C@H]1C#CCN(C)c1nnno1	0.0
CO[C@H]1CC[C@@H]1C#CCN(C)c1nnno1	2.3

**C7H10O4**

isomer	enthalpy above the lowest of these (kJ/mol)
CO[C@H]1CC[C@@H](C(=O)O)C1=O	0.0
CO[C@H]1CC[C@H](C(=O)O)C1=O	0.9

**C9H15NO**

isomer	enthalpy above the lowest of these (kJ/mol)
C=C[C@H]1CCCC[C@@H]1C(N)=O	0.0
C=C[C@H]1CCCC[C@H]1C(N)=O	7.9

**C12H22N2O9S**

isomer	enthalpy above the lowest of these (kJ/mol)
CO[C@H]1C[C@H]([N+](=O)[O-])C[C@H](S(=O)(=O)[C@@]2(CO)OCC[C@@H](NO)O2)C1	0.0
CO[C@H]1C[C@H]([N+](=O)[O-])C[C@@H](S(=O)(=O)[C@]2(CO)OCC[C@@H](NO)O2)C1	12.2

**C6H11FOS**

isomer	enthalpy above the lowest of these (kJ/mol)
CC(C)CC(=O)SCF	0.0
OC[C@]1(F)CC[C@H](S)C1	1.6
CSC[C@H](F)CC(C)=O	9.0
CSC[C@H](CF)CC=O	46.5
C[S@](=O)[C@@H]1CC[C@@H](F)C1	59.0
C[S@](=O)[C@H](F)CC1CC1	172.5

**C7H6F3N**

isomer	enthalpy above the lowest of these (kJ/mol)
N#C/C=C(\C1CC1)C(F)(F)F	0.0
N#C/C=C(/C1CC1)C(F)(F)F	11.3

**C6H12O2**

isomer	enthalpy above the lowest of these (kJ/mol)
C=C(C)[C@](C)(O)OC	0.0
COOC1CCCC1	213.9